Computed conformers (isolated molecules, atoms numbered as in the SMILES, hydrogens last, ±0.004 eV)

CS[C@@]1(N(CC=O)[C@@H](N)c2c[nH]nc2C(=O)CS)C[C@H]1NO:

{"conformer": "1", "shape": "C1-S2-C3-N4 84°; S2-C3-N4-C5 63°; C3-N4-C5-C6 154°; N4-C5-C6-O7 163°; C3-N4-C8-N9 170°", "delta_e_ev": 0.000}
{"conformer": "2", "shape": "C1-S2-C3-N4 77°; S2-C3-N4-C5 -77°; C3-N4-C5-C6 -141°; N4-C5-C6-O7 -143°; C3-N4-C8-N9 46°; hydrogen bond N9-H···O16 2.08 Å", "delta_e_ev": 0.033}
{"conformer": "3", "shape": "C1-S2-C3-N4 97°; S2-C3-N4-C5 -58°; C3-N4-C5-C6 -69°; N4-C5-C6-O7 134°; C3-N4-C8-N9 -38°", "delta_e_ev": 0.092}
{"conformer": "4", "shape": "C1-S2-C3-N4 -91°; S2-C3-N4-C5 71°; C3-N4-C5-C6 150°; N4-C5-C6-O7 -6°; C3-N4-C8-N9 156°", "delta_e_ev": 0.111}
{"conformer": "5", "shape": "C1-S2-C3-N4 -107°; S2-C3-N4-C5 66°; C3-N4-C5-C6 -68°; N4-C5-C6-O7 140°; C3-N4-C8-N9 139°", "delta_e_ev": 0.222}

CS[C@@]1(N(CC=O)[C@H](N)c2c[nH]nc2C(=O)CS)C[C@@H]1NO:

{"conformer": "1", "shape": "C1-S2-C3-N4 -101°; S2-C3-N4-C5 -61°; C3-N4-C5-C6 -142°; N4-C5-C6-O7 -3°; C3-N4-C8-N9 -150°", "delta_e_ev": 0.000}
{"conformer": "2", "shape": "C1-S2-C3-N4 -59°; S2-C3-N4-C5 128°; C3-N4-C5-C6 101°; N4-C5-C6-O7 109°; C3-N4-C8-N9 -92°; hydrogen bond O22-H···N9 1.84 Å", "delta_e_ev": 0.082}
{"conformer": "3", "shape": "C1-S2-C3-N4 -64°; S2-C3-N4-C5 148°; C3-N4-C5-C6 -72°; N4-C5-C6-O7 146°; C3-N4-C8-N9 -53°; hydrogen bond O22-H···N9 1.95 Å", "delta_e_ev": 0.098}
{"conformer": "4", "shape": "C1-S2-C3-N4 87°; S2-C3-N4-C5 -63°; C3-N4-C5-C6 -164°; N4-C5-C6-O7 110°; C3-N4-C8-N9 -103°; hydrogen bond N9-H···O16 2.03 Å", "delta_e_ev": 0.165}
{"conformer": "5", "shape": "C1-S2-C3-N4 129°; S2-C3-N4-C5 64°; C3-N4-C5-C6 62°; N4-C5-C6-O7 90°; C3-N4-C8-N9 -24°; hydrogen bond O22-H···N9 1.87 Å", "delta_e_ev": 0.224}